## Tautomeric equilibria (computed, gas phase, 298.15 K, from a machine-learned potential, ±0.02 eV)

tautomer A                  tautomer B                  ΔH (A to B) (eV)  ΔG (A to B) (eV)
CCNC(O)=C(CN)SC             CCNC(=O)C(CN)SC             -0.765            -0.765
CCN=C(O)C(CN)SC             CCNC(=O)C(CN)SC             -0.526            -0.545
CC#CCC(=O)NC                CC#CCC(O)=NC                0.676             0.692
CC#CC=C(O)NC                CC#CCC(O)=NC                -0.060            -0.085
O=C(C(O)OC=CO)[N+](=O)[O-]  O=CCOC(=O)C(O)[N+](=O)[O-]  -1.042            -1.050
O=C(OC=CO)C(O)[N+](=O)[O-]  O=CCOC(=O)C(O)[N+](=O)[O-]  -0.282            -0.282
O=C(OC=CO)C(O)=[N+]([O-])O  O=CCOC(=O)C(O)[N+](=O)[O-]  -0.737            -0.744
O=[N+]([O-])C(O)=C(O)OC=CO  O=CCOC(=O)C(O)[N+](=O)[O-]  -0.911            -0.953
FC(F)CCC=S                  FC(F)CC=CS                  -0.084            -0.094